Bonds broken and formed, computed (isolated molecules, 298.15 K, bond dissociation enthalpies in kJ/mol, from a machine-learned potential, ±2 kJ/mol):

COc1ccc(N(C)C)[nH]1 + hydrogen sulfide (S) → methanethiol (CS) + CN(C)c1ccc(O)[nH]1: ΔH -19.5 kJ/mol
  broken: C-O in COc1ccc(N(C)C)[nH]1 168.1, S-H in hydrogen sulfide (S) 380.5
  formed: C-S in methanethiol (CS) 311.1, O-H in CN(C)c1ccc(O)[nH]1 257.0

COc1ccc(P(C)C)[nH]1 + methane (C) → dimethyl ether (COC) + CP(C)c1ccc[nH]1: ΔH 36.1 kJ/mol
  broken: O-C in COc1ccc(P(C)C)[nH]1 447.7, C-H in methane (C) 438.0
  formed: O-C in dimethyl ether (COC) 349.5, C-H in CP(C)c1ccc[nH]1 500.1

COc1ccc([N+](=O)[O-])[nH]1 + chlorine (ClCl) → O=[N+]([O-])c1ccc(OCCl)[nH]1 + hydrogen chloride (Cl): ΔH -119.0 kJ/mol
  broken: C-H in COc1ccc([N+](=O)[O-])[nH]1 415.7, Cl-Cl in chlorine (ClCl) 242.0
  formed: C-Cl in O=[N+]([O-])c1ccc(OCCl)[nH]1 345.6, H-Cl in hydrogen chloride (Cl) 431.1

CS(=O)(=O)c1ccc(OC(F)(F)F)[nH]1 + chlorine (ClCl) → CS(=O)(=O)c1[nH]c(OC(F)(F)F)cc1Cl + hydrogen chloride (Cl): ΔH -106.1 kJ/mol
  broken: C-H in CS(=O)(=O)c1ccc(OC(F)(F)F)[nH]1 506.0, Cl-Cl in chlorine (ClCl) 242.0
  formed: C-Cl in CS(=O)(=O)c1[nH]c(OC(F)(F)F)cc1Cl 423.0, H-Cl in hydrogen chloride (Cl) 431.1